**Tautomers (calculated, isolated molecules, 298.15 K, machine-learned potential, ±0.5 kcal/mol)**

tautomer A: tautomer B, ΔH (A to B) (kcal/mol), ΔG (A to B) (kcal/mol)
CSCC(O)=CP(C)C: CSCC(=O)CP(C)C, -8.2, -8.4
CSC=C(O)CP(C)C: CSCC(=O)CP(C)C, -7.5, -7.8
CC(C)c1cc(Cl)nc(=O)[nH]1: CC(C)c1cc(Cl)nc(O)n1, -2.0, -1.7
CC(C)=C1C=C(Cl)NC(=O)N1: CC(C)c1cc(Cl)nc(O)n1, -6.6, -4.9
CC(C)=C1C=C(Cl)NC(O)=N1: CC(C)c1cc(Cl)nc(O)n1, -20.1, -18.8
C=C1NC=CC=C1C(C)C: Cc1ncccc1C(C)C, -21.4, -21.8
C=C(S)OCF: CC(=S)OCF, -13.3, -13.6